# Vibrations of O=C1N[C@H](c2ccccc2)[C@H]1[C@H]1CO1, C11H11NO2 (computed, isolated molecules, harmonic)

Vibrational wavenumbers, cm⁻¹: 16, 38, 51, 80, 133, 196, 227, 258, 317, 381, 400, 409, 434, 503, 567, 626, 637, 672, 710, 753, 768, 842, 857, 862, 888, 927, 950, 954, 991, 1003, 1008, 1018, 1050, 1061, 1096, 1105, 1147, 1160, 1173, 1174, 1182, 1198, 1208, 1234, 1254, 1287, 1295, 1318, 1351, 1387, 1398, 1464, 1490, 1534, 1536, 1635, 1655, 1853, 3057, 3104, 3118, 3127, 3173, 3181, 3190, 3199, 3209, 3216, 3619
Zero-point energy: 526 kJ/mol
Entropy at 298.15 K (vibrations below 60 cm^-1 counted as 60): 459.2 J/(mol K)
Rotational constants (GHz): 1.138, 0.467, 0.364